Conformers, calculated (isolated molecules, atoms numbered as in the SMILES, hydrogens last, machine-learned potential, ±0.1 kcal/mol)

CN(C)C/C=C\N

conformer	shape	ΔE (kcal/mol)
1	C1-N2-C4-C5 173°; N2-C4-C5-C6 -48°; C5-C6-N7-H18 158°; hydrogen bond N7-H···N2 2.16 Å	0.00
2	C1-N2-C4-C5 -173°; N2-C4-C5-C6 32°; C5-C6-N7-H18 13°; hydrogen bond N7-H···N2 2.17 Å	0.74
3	C1-N2-C4-C5 67°; N2-C4-C5-C6 -123°; C5-C6-N7-H18 151°	2.69
4	C1-N2-C4-C5 -60°; N2-C4-C5-C6 -100°; C5-C6-N7-H18 24°	3.75

N#CCC(=O)CCC(=O)[N+](=O)[O-]

conformer	shape	ΔE (kcal/mol)
1	C2-C3-C4-O5 -148°; C3-C4-C6-C7 167°; C4-C6-C7-C8 -66°; C6-C7-C8-O9 -7°; C7-C8-N10-O11 4°	0.00
2	C2-C3-C4-O5 -13°; C3-C4-C6-C7 166°; C4-C6-C7-C8 -67°; C6-C7-C8-O9 -8°; C7-C8-N10-O11 6°	1.69

NNc1nc(OC(F)(F)F)nnc1F

conformer	shape	ΔE (kcal/mol)
1	H15-N1-N2-C3 -53°; N1-N2-C3-N4 -2°; N4-C5-O6-C7 -180°; C5-O6-C7-F8 62°	0.00
2	H15-N1-N2-C3 59°; N1-N2-C3-N4 -1°; N4-C5-O6-C7 0°; C5-O6-C7-F8 -62°	0.49

C[C@H]1[C@H](O)CNC[C@]1(C)[N+](=O)[O-]

conformer	shape	ΔE (kcal/mol)
1	C2-C3-O4-H18 47°; C7-C8-N10-O11 -169°; C1 on C2 axial; O4 on C3 axial; C9 on C8 equatorial; N10 on C8 axial	0.00
2	C2-C3-O4-H18 -62°; C7-C8-N10-O11 -63°; C1 on C2 equatorial; O4 on C3 equatorial; C9 on C8 axial; N10 on C8 equatorial	1.33
3	C2-C3-O4-H18 178°; C7-C8-N10-O11 -65°; C1 on C2 equatorial; O4 on C3 equatorial; C9 on C8 axial; N10 on C8 equatorial	1.81
4	C2-C3-O4-H18 -76°; C7-C8-N10-O11 -9°; C1 on C2 axial; O4 on C3 axial; C9 on C8 equatorial; N10 on C8 axial; hydrogen bond O4-H···O11 2.24 Å	2.23
5	C2-C3-O4-H18 73°; C7-C8-N10-O11 131°	5.45